Calculated conformers of C=C[C@@H](CC#N)O/C=C/[SiH3] (isolated molecules, atoms numbered as in the SMILES, hydrogens last, ±0.4 kJ/mol)

conformer: shape | energy above the lowest (kJ/mol)
- 1: C1-C2-C3-C4 102°; C2-C3-C4-C5 -66°; C2-C3-O7-C8 76°; C3-O7-C8-C9 0° | 0.0
- 2: C1-C2-C3-C4 110°; C2-C3-C4-C5 -177°; C2-C3-O7-C8 79°; C3-O7-C8-C9 -1° | 1.7
- 3: C1-C2-C3-C4 107°; C2-C3-C4-C5 -71°; C2-C3-O7-C8 160°; C3-O7-C8-C9 0° | 2.1
- 4: C1-C2-C3-C4 10°; C2-C3-C4-C5 -75°; C2-C3-O7-C8 156°; C3-O7-C8-C9 0° | 4.8
- 5: C1-C2-C3-C4 -119°; C2-C3-C4-C5 59°; C2-C3-O7-C8 159°; C3-O7-C8-C9 -1° | 5.9